Reaction energies, calculated (gas phase, 298.15 K, ±1.7 to 4 kJ/mol)

{"reaction": "CC=CC(C)=O + Cl → CCC(Cl)C(C)=O", "type": "reverse of the loss of hydrogen chloride", "reaction_enthalpy_kj_per_mol": -44.0, "gibbs_energy_of_reaction_kj_per_mol": 0.1}
{"reaction": "CCC(Cl)C(C)(O)OC → CCC(Cl)C(C)=O + CO", "type": "reverse of the addition of methanol to the carbonyl group", "reaction_enthalpy_kj_per_mol": 42.5, "gibbs_energy_of_reaction_kj_per_mol": -15.9}
{"reaction": "NCC1CCC(C=O)C(Cl)C1Cl + Cl → NCC1CCC(C=O)C(Cl)C1 + ClCl", "type": "reverse of the chlorination of a saturated carbon", "reaction_enthalpy_kj_per_mol": 130.0, "gibbs_energy_of_reaction_kj_per_mol": 126.6}
{"reaction": "N#CC(O)C1CCC(CN)CC1Cl → NCC1CCC(C=O)C(Cl)C1 + C#N", "type": "reverse of the addition of hydrogen cyanide to the carbonyl group", "reaction_enthalpy_kj_per_mol": 60.8, "gibbs_energy_of_reaction_kj_per_mol": 14.4}
{"reaction": "CS(=O)(=O)C(CO)CCCCBr → C=CCCC(CO)S(C)(=O)=O + Br", "type": "reverse of the addition of hydrogen bromide to the C=C bond", "reaction_enthalpy_kj_per_mol": 69.0, "gibbs_energy_of_reaction_kj_per_mol": 20.5}
{"reaction": "CCCCC(CO)S(C)(=O)=O → C=CCCC(CO)S(C)(=O)=O + [H][H]", "type": "reverse of the hydrogenation of the C=C bond", "reaction_enthalpy_kj_per_mol": 125.8, "gibbs_energy_of_reaction_kj_per_mol": 88.0}
{"reaction": "C=CC=C(c1ccco1)C(O)(C#N)CC(=O)O → C=CC=C(C(=O)CC(=O)O)c1ccco1 + C#N", "type": "reverse of the addition of hydrogen cyanide to the carbonyl group", "reaction_enthalpy_kj_per_mol": 41.4, "gibbs_energy_of_reaction_kj_per_mol": -6.7}
{"reaction": "C=CC(Br)C(C(=O)CC(=O)O)c1ccco1 → C=CC=C(C(=O)CC(=O)O)c1ccco1 + Br", "type": "reverse of the addition of hydrogen bromide to the C=C bond", "reaction_enthalpy_kj_per_mol": 31.7, "gibbs_energy_of_reaction_kj_per_mol": -12.9}
{"reaction": "N#CN1C=CCCC1 + Cl → N#CN1CCCCC1Cl", "type": "reverse of the loss of hydrogen chloride", "reaction_enthalpy_kj_per_mol": -59.8, "gibbs_energy_of_reaction_kj_per_mol": -11.5}
{"reaction": "N#CN1CCCCC1(Cl)Cl + Cl → N#CN1CCCCC1Cl + ClCl", "type": "reverse of the chlorination of a saturated carbon", "reaction_enthalpy_kj_per_mol": 104.8, "gibbs_energy_of_reaction_kj_per_mol": 101.1}
{"reaction": "CC(C)(C)COC(=O)C(Cl)[N+](=O)[O-] + Cl → CC(C)(C)COC(=O)C[N+](=O)[O-] + ClCl", "type": "reverse of the chlorination of a saturated carbon", "reaction_enthalpy_kj_per_mol": 87.5, "gibbs_energy_of_reaction_kj_per_mol": 82.6}
{"reaction": "CC(C)(C)C(Cl)OC(=O)C[N+](=O)[O-] + Cl → CC(C)(C)COC(=O)C[N+](=O)[O-] + ClCl", "type": "reverse of the chlorination of a saturated carbon", "reaction_enthalpy_kj_per_mol": 122.9, "gibbs_energy_of_reaction_kj_per_mol": 118.7}
{"reaction": "CNCCCl → C=NCCCl + [H][H]", "type": "reverse of the hydrogenation of the C=N bond", "reaction_enthalpy_kj_per_mol": 100.9, "gibbs_energy_of_reaction_kj_per_mol": 64.9}
{"reaction": "C=NCCO + Cl → C=NCCCl + O", "type": "reverse of the exchange of chlorine for hydroxyl", "reaction_enthalpy_kj_per_mol": -20.0, "gibbs_energy_of_reaction_kj_per_mol": -23.1}
{"reaction": "O=C(O)C(Cl)CSCC(F)F + Cl → O=C(O)CCSCC(F)F + ClCl", "type": "reverse of the chlorination of a saturated carbon", "reaction_enthalpy_kj_per_mol": 104.0, "gibbs_energy_of_reaction_kj_per_mol": 100.4}
{"reaction": "CC(F)F + CSCCC(=O)O → O=C(O)CCSCC(F)F + C", "type": "reverse of the exchange of groups with methane", "reaction_enthalpy_kj_per_mol": -5.6, "gibbs_energy_of_reaction_kj_per_mol": 6.3}